# Calculated conformers (gas phase, atoms numbered as in the SMILES, hydrogens last, ±0.1 kcal/mol)

## N#CC/C=C(\O)CC(F)F

conformer	shape	energy above the lowest (kcal/mol)
1	C2-C3-C4-C5 -124°; C4-C5-O6-H14 163°; C4-C5-C7-C8 -116°; C5-C7-C8-F9 -64°	0.00
2	C2-C3-C4-C5 5°; C4-C5-O6-H14 -1°; C4-C5-C7-C8 -115°; C5-C7-C8-F9 -177°; hydrogen bond O6-H···N1 2.20 Å	0.12
3	C2-C3-C4-C5 5°; C4-C5-O6-H14 -3°; C4-C5-C7-C8 117°; C5-C7-C8-F9 -67°; hydrogen bond O6-H···N1 2.20 Å	0.13
4	C2-C3-C4-C5 -121°; C4-C5-O6-H14 -167°; C4-C5-C7-C8 119°; C5-C7-C8-F9 -178°	0.22
5	C2-C3-C4-C5 129°; C4-C5-O6-H14 -161°; C4-C5-C7-C8 120°; C5-C7-C8-F9 -55°	1.10

## N#CC/C=C(/O)CCC#N

conformer	shape	energy above the lowest (kcal/mol)
1	C2-C3-C4-C5 114°; C4-C5-O6-H14 -2°; C4-C5-C7-C8 102°; C5-C7-C8-C9 -66°	0.00
2	C2-C3-C4-C5 -100°; C4-C5-O6-H14 3°; C4-C5-C7-C8 -105°; C5-C7-C8-C9 66°	0.09
3	C2-C3-C4-C5 -108°; C4-C5-O6-H14 -2°; C4-C5-C7-C8 112°; C5-C7-C8-C9 179°	1.29
4	C2-C3-C4-C5 145°; C4-C5-O6-H14 5°; C4-C5-C7-C8 -106°; C5-C7-C8-C9 69°	1.46
5	C2-C3-C4-C5 -115°; C4-C5-O6-H14 0°; C4-C5-C7-C8 -115°; C5-C7-C8-C9 180°	1.54

## N#CC/C=C(\O)CCC#N

conformer	shape	energy above the lowest (kcal/mol)
1	C2-C3-C4-C5 9°; C4-C5-O6-H14 -3°; C4-C5-C7-C8 -112°; C5-C7-C8-C9 65°; hydrogen bond O6-H···N1 2.20 Å	0.00
2	C2-C3-C4-C5 2°; C4-C5-O6-H14 0°; C4-C5-C7-C8 119°; C5-C7-C8-C9 179°; hydrogen bond O6-H···N1 2.20 Å	0.61
3	C2-C3-C4-C5 126°; C4-C5-O6-H14 -166°; C4-C5-C7-C8 112°; C5-C7-C8-C9 66°	1.08
4	C2-C3-C4-C5 -128°; C4-C5-O6-H14 -173°; C4-C5-C7-C8 114°; C5-C7-C8-C9 68°	1.29
5	C2-C3-C4-C5 4°; C4-C5-O6-H14 -1°; C4-C5-C7-C8 -1°; C5-C7-C8-C9 -66°; hydrogen bond O6-H···N1 2.21 Å	1.72

## N#CC/C=C(/O)CCN

conformer	shape	energy above the lowest (kcal/mol)
1	C2-C3-C4-C5 -67°; C4-C5-O6-H13 -161°; C4-C5-C7-C8 125°; C5-C7-C8-N9 67°; C7-C8-N9-H18 -165°; hydrogen bond O6-H···N9 1.85 Å	0.00
2	C2-C3-C4-C5 102°; C4-C5-O6-H13 -167°; C4-C5-C7-C8 130°; C5-C7-C8-N9 67°; C7-C8-N9-H18 -166°; hydrogen bond O6-H···N9 1.85 Å	0.78
3	C2-C3-C4-C5 -120°; C4-C5-O6-H13 -3°; C4-C5-C7-C8 94°; C5-C7-C8-N9 -66°; C7-C8-N9-H18 74°	2.72
4	C2-C3-C4-C5 112°; C4-C5-O6-H13 0°; C4-C5-C7-C8 99°; C5-C7-C8-N9 -64°; C7-C8-N9-H18 70°	3.16

## N#CC/C=C(/O)COc1ccccc1

conformer	shape	energy above the lowest (kcal/mol)
1	C2-C3-C4-C5 86°; C4-C5-O6-H18 169°; C4-C5-C7-O8 -152°; C5-C7-O8-C9 80°; C7-O8-C9-C10 175°	0.00
2	C2-C3-C4-C5 52°; C4-C5-O6-H18 -167°; C4-C5-C7-O8 152°; C5-C7-O8-C9 175°; C7-O8-C9-C10 2°	0.21
3	C2-C3-C4-C5 97°; C4-C5-O6-H18 -162°; C4-C5-C7-O8 142°; C5-C7-O8-C9 176°; C7-O8-C9-C10 1°	0.83
4	C2-C3-C4-C5 131°; C4-C5-O6-H18 6°; C4-C5-C7-O8 41°; C5-C7-O8-C9 68°; C7-O8-C9-C10 1°	0.93

## N#CC/C=C(/O)C[N+](=O)[O-]

conformer	shape	energy above the lowest (kcal/mol)
1	C2-C3-C4-C5 103°; C4-C5-O6-H14 -157°; C4-C5-C7-N8 120°; C5-C7-N8-O9 60°; hydrogen bond O6-H···O9 1.99 Å	0.00
2	C2-C3-C4-C5 124°; C4-C5-O6-H14 156°; C4-C5-C7-N8 -121°; C5-C7-N8-O9 -58°; hydrogen bond O6-H···O9 1.97 Å	0.63
3	C2-C3-C4-C5 -127°; C4-C5-O6-H14 -6°; C4-C5-C7-N8 92°; C5-C7-N8-O9 -66°	1.91